Calculated conformers (gas phase, atoms numbered as in the SMILES, hydrogens last, ±0.1 kcal/mol)

CN([C@@H]1CCCNC1)[C@@H]1O[C@@H](NC2CCC2)[C@@H](C=O)C[C@H]1SCN:

conformer  shape                                                                                                                                                                                                                                         energy above the lowest (kcal/mol)
1          C1-N2-C3-C4 -64°; C1-N2-C9-O10 -89°; O10-C11-N12-C13 -75°; C11-N12-C13-C14 -73°; C11-C17-C18-O19 113°; N2 on C3 equatorial; N2 on C9 equatorial; N12 on C11 axial; C18 on C17 equatorial; S22 on C21 equatorial                               0.00
2          C1-N2-C3-C4 43°; C1-N2-C9-O10 -79°; O10-C11-N12-C13 -52°; C11-N12-C13-C14 -66°; C11-C17-C18-O19 131°; N2 on C3 axial; N2 on C9 equatorial; N12 on C11 axial; C18 on C17 equatorial; S22 on C21 equatorial                                     0.69
3          C1-N2-C3-C4 -176°; C1-N2-C9-O10 55°; O10-C11-N12-C13 -177°; C11-N12-C13-C14 161°; C11-C17-C18-O19 139°; N2 on C3 equatorial; N2 on C9 equatorial; N12 on C11 axial; C18 on C17 equatorial; S22 on C21 equatorial                              0.77
4          C1-N2-C3-C4 -178°; C1-N2-C9-O10 -82°; O10-C11-N12-C13 -54°; C11-N12-C13-C14 -64°; C11-C17-C18-O19 132°; N2 on C3 axial; N2 on C9 equatorial; N12 on C11 axial; C18 on C17 equatorial; S22 on C21 equatorial; hydrogen bond N7-H···O10 2.15 Å  2.34
5          C1-N2-C3-C4 -56°; C1-N2-C9-O10 -96°; O10-C11-N12-C13 -66°; C11-N12-C13-C14 54°; C11-C17-C18-O19 134°; N2 on C3 equatorial; N2 on C9 equatorial; N12 on C11 axial; C18 on C17 equatorial; S22 on C21 equatorial                                5.01

CN([C@@H]1CCCNC1)[C@@H]1O[C@@H](NC2CCC2)[C@H](C=O)C[C@@H]1SCN:

conformer  shape                                                                                                                                                                                                  energy above the lowest (kcal/mol)
1          C1-N2-C3-C4 -55°; C1-N2-C9-O10 50°; O10-C11-N12-C13 -65°; C11-N12-C13-C14 -173°; C11-C17-C18-O19 173°; N2 on C3 equatorial; N2 on C9 equatorial; N12 on C11 axial; C18 on C17 axial; S22 on C21 axial  0.00
2          C1-N2-C3-C4 69°; C1-N2-C9-O10 -68°; O10-C11-N12-C13 -166°; C11-N12-C13-C14 -95°; C11-C17-C18-O19 16°; hydrogen bond N24-H···O10 2.14 Å                                                                 4.86

CN([C@@H]1CCCNC1)[C@@H]1O[C@H](NC2CCC2)[C@H](C=O)C[C@@H]1SCN:

conformer  shape                                                                                                                                    energy above the lowest (kcal/mol)
1          C1-N2-C3-C4 48°; C1-N2-C9-O10 -73°; O10-C11-N12-C13 64°; C11-N12-C13-C14 179°; C11-C17-C18-O19 131°                                      0.00
2          C1-N2-C3-C4 80°; C1-N2-C9-O10 63°; O10-C11-N12-C13 69°; C11-N12-C13-C14 177°; C11-C17-C18-O19 -106°                                      0.69
3          C1-N2-C3-C4 -147°; C1-N2-C9-O10 178°; O10-C11-N12-C13 53°; C11-N12-C13-C14 165°; C11-C17-C18-O19 -120°; hydrogen bond N24-H···N2 2.20 Å  3.45
4          C1-N2-C3-C4 -76°; C1-N2-C9-O10 37°; O10-C11-N12-C13 62°; C11-N12-C13-C14 169°; C11-C17-C18-O19 108°; hydrogen bond N24-H···N2 2.18 Å     5.96
5          C1-N2-C3-C4 58°; C1-N2-C9-O10 39°; O10-C11-N12-C13 70°; C11-N12-C13-C14 67°; C11-C17-C18-O19 154°                                        9.01